Calculated bond dissociation enthalpies (gas phase, 298.15 K, some bonds left out, ±0.02 eV)

C=CCCC(=O)Br:

bond	radicals formed	bond dissociation enthalpy (eV)
C-H	[CH]=CCCC(=O)Br + hydrogen atom, [H]	4.805
C-H	C=[C]CCC(=O)Br + hydrogen atom, [H]	4.692
C-C	vinyl radical, [CH]=C + [CH2]CC(=O)Br	4.367
C-H	C=CC[CH]C(=O)Br + hydrogen atom, [H]	4.047
C-H	C=C[CH]CC(=O)Br + hydrogen atom, [H]	3.739
C-C	allyl radical, [CH2]C=C + [CH2]C(=O)Br	3.084
C-Br	C=CCC[C]=O + bromine atom, [Br]	3.021

NCC1CCO1:

bond	radicals formed	bond dissociation enthalpy (eV)
C-H	NCC1[CH]CO1 + hydrogen atom, [H]	4.450
N-H	[NH]CC1CCO1 + hydrogen atom, [H]	4.380
C-H	NC[C]1CCO1 + hydrogen atom, [H]	4.147
C-H	NCC1C[CH]O1 + hydrogen atom, [H]	4.146
C-H	N[CH]C1CCO1 + hydrogen atom, [H]	3.926
C-N	amino radical, [NH2] + [CH2]C1CCO1	3.775
C-C	[CH2]N + [CH]1CCO1	3.570

Oc1ccc(O)nn1:

bond	radicals formed	bond dissociation enthalpy (eV)
C-O	hydroxyl radical, [OH] + Oc1cc[c]nn1	4.987
C-H	Oc1[c]cc(O)nn1 + hydrogen atom, [H]	4.925
O-H	[O]c1ccc(O)nn1 + hydrogen atom, [H]	4.139

CCOC:

bond	radicals formed	bond dissociation enthalpy (eV)
C-H	[CH2]COC + hydrogen atom, [H]	4.445
C-H	[CH2]OCC + hydrogen atom, [H]	4.166
C-H	C[CH]OC + hydrogen atom, [H]	4.118
C-C	methyl radical, [CH3] + [CH2]OC	3.781
C-O	ethyl radical, [CH2]C + methoxy radical, C[O]	3.717
C-O	CC[O] + methyl radical, [CH3]	3.632

N#CC=CCC(=O)O:

bond	radicals formed	bond dissociation enthalpy (eV)
C-C	[C]#N + [CH]=CCC(=O)O	5.762
C-H	N#CC=[C]CC(=O)O + hydrogen atom, [H]	4.830
O-H	N#CC=CCC([O])=O + hydrogen atom, [H]	4.817
C-O	N#CC=CC[C]=O + hydroxyl radical, [OH]	4.761
C-H	N#C[C]=CCC(=O)O + hydrogen atom, [H]	4.680
C-C	[CH]=CC#N + [CH2]C(=O)O	4.337
C-H	N#CC=C[CH]C(=O)O + hydrogen atom, [H]	3.519
C-C	[CH2]C=CC#N + O=[C]O	3.256

C=CC=C(O)CSC:

bond	radicals formed	bond dissociation enthalpy (eV)
C-C	vinyl radical, [CH]=C + [CH]=C(O)CSC	5.195
C-O	C=CC=[C]CSC + hydroxyl radical, [OH]	4.880
C-H	[CH]=CC=C(O)CSC + hydrogen atom, [H]	4.841
C-H	C=C[C]=C(O)CSC + hydrogen atom, [H]	4.642
C-H	C=[C]C=C(O)CSC + hydrogen atom, [H]	4.396
C-C	C=CC=[C]O + [CH2]SC	4.229
C-H	[CH2]SCC(O)=CC=C + hydrogen atom, [H]	4.125
C-H	C=CC=C(O)[CH]SC + hydrogen atom, [H]	3.462
O-H	C=CC=C([O])CSC + hydrogen atom, [H]	3.329
C-S	C=CC=C(O)C[S] + methyl radical, [CH3]	3.283
C-S	[CH2]C(O)=CC=C + C[S]	2.471

O=CC1CCC(O)C1:

bond	radicals formed	bond dissociation enthalpy (eV)
O-H	[O]C1CCC(C=O)C1 + hydrogen atom, [H]	4.576
C-H	O=CC1[CH]C(O)CC1 + hydrogen atom, [H]	4.296
C-H	O=CC1C[CH]C(O)C1 + hydrogen atom, [H]	4.222
C-H	O=CC1[CH]CC(O)C1 + hydrogen atom, [H]	4.173
C-H	O=CC1CC[C](O)C1 + hydrogen atom, [H]	4.122
C-O	O=CC1C[CH]CC1 + hydroxyl radical, [OH]	4.094
C-H	O=[C]C1CCC(O)C1 + hydrogen atom, [H]	3.900
C-H	O=C[C]1CCC(O)C1 + hydrogen atom, [H]	3.754
C-C	formyl radical, [CH]=O + OC1C[CH]CC1	3.545